## Isomers of C6H9FO2 (computed, isolated molecules, 298.15 K, ±0.8 kJ/mol)

{"isomer": "CC[C@@H]1C(=O)OC[C@H]1F", "relative_enthalpy_kj_per_mol": 3.7}
{"isomer": "CC[C@@H]1C(=O)OC[C@@H]1F", "relative_enthalpy_kj_per_mol": 0.0}